Distorted molecules, calculated positions (pm), relaxed positions (pm), forces (nN, ±0.014) and work on the way back, half of force times distance (zJ). Atoms in the order of the SMILES, hydrogens last

## C[C@@H](N=O)C(N)=O

13
positions, relaxed positions, forces, work
C 78.6 -48.4 106.6 83.0 -64.4 112.5 8.313 -15.544 14.049 184
C 28.5 44.6 34.6 22.3 49.9 31.6 -11.048 15.771 -7.215 87
N 105.3 62.3 -77.6 112.7 74.3 -83.6 9.668 8.730 -3.245 98
O 196.2 168.7 -66.9 190.6 164.5 -65.0 -6.996 -7.814 -0.677 35
C -126.3 16.1 -22.4 -116.8 10.8 -16.0 2.854 -0.842 10.201 48
N -126.7 -20.6 -145.4 -126.0 -29.4 -144.7 0.076 -0.371 -3.529 0
O -211.2 8.1 68.7 -210.4 13.3 61.2 1.472 0.815 -4.228 19
H 185.6 -34.0 152.2 179.2 -34.1 153.3 -3.085 0.532 -1.453 9
H 88.2 -140.5 55.6 96.9 -152.4 50.0 0.651 -1.899 -1.685 19
H 16.6 -85.8 191.7 15.5 -89.1 194.0 0.281 1.488 -0.615 -3
H 16.4 139.1 91.2 15.1 140.5 91.5 0.195 -0.236 -0.604 0
H -210.9 -57.3 -178.5 -216.0 -57.0 -179.6 -1.904 -0.872 -1.422 6
H -41.5 -24.8 -200.2 -46.2 -27.0 -205.4 -0.479 0.239 0.417 0

Sum of the work: 501 zJ. Energy above the relaxed shape: 480 zJ

## C=CO[C@@H](/C=C/c1cccs1)[C@@H]1CO1

26
positions, relaxed positions, forces, work
C 180.6 -249.6 57.2 180.6 -249.6 57.2 0.023 -0.045 -0.011 0
C 111.9 -215.2 166.0 111.9 -215.2 166.0 -0.011 -0.009 0.036 0
O 70.6 -91.3 203.4 70.6 -91.3 203.4 0.001 0.012 0.019 0
C 118.1 18.6 127.3 118.1 18.6 127.3 -0.005 -0.028 -0.019 0
C 40.2 40.5 0.8 40.2 40.5 0.8 -0.008 -0.021 0.045 0
C -73.9 -22.2 -28.9 -73.9 -22.2 -28.9 -0.332 -0.472 0.351 0
C -153.4 -1.2 -148.6 -153.4 -1.2 -148.6 0.786 -0.038 0.922 0
C -269.8 -66.0 -181.5 -269.8 -66.0 -181.5 0.650 0.297 0.276 0
C -324.1 -24.0 -305.8 -324.1 -24.0 -305.8 1.045 0.958 -0.299 0
C -247.9 72.2 -365.5 -247.9 72.2 -365.5 2.272 0.778 1.387 0
S -96.8 116.2 -262.1 -110.5 112.2 -271.4 -4.811 -1.717 -2.816 49
C 106.4 139.1 216.4 106.4 139.1 216.4 0.024 0.004 -0.025 0
C 196.6 252.5 199.2 196.6 252.5 199.2 0.035 0.010 -0.037 0
O 213.3 161.0 307.7 213.3 161.0 307.7 0.008 -0.017 0.027 0
H 207.0 -353.3 44.3 207.0 -353.3 44.3 -0.009 0.029 -0.002 0
H 210.0 -179.5 -19.2 210.0 -179.5 -19.2 0.004 0.006 -0.014 0
H 80.7 -288.1 239.5 80.7 -288.1 239.5 0.001 0.014 -0.015 0
H 224.2 3.6 104.7 224.2 3.6 104.7 0.008 0.004 0.005 0
H 81.1 115.3 -66.5 81.1 115.3 -66.5 0.040 0.010 0.032 0
H -112.2 -96.7 39.8 -112.2 -96.7 39.8 0.059 0.001 0.068 0
H -314.1 -141.3 -117.9 -314.1 -141.3 -117.9 0.067 0.017 0.046 0
H -414.8 -63.4 -348.9 -414.8 -63.4 -348.9 0.036 0.082 -0.065 0
H -264.9 121.6 -459.7 -264.9 121.6 -459.7 0.187 0.115 0.047 0
H 7.5 155.9 257.2 7.5 155.9 257.2 -0.046 0.007 0.024 0
H 163.5 351.6 227.2 163.5 351.6 227.2 0.001 0.001 -0.005 0
H 274.0 247.7 123.5 274.0 247.7 123.5 -0.024 0.004 0.023 0

Sum of the work: 49 zJ. Energy above the relaxed shape: 56 zJ

## O=N[C@@H](CCCl)c1ccccc1

22
positions, relaxed positions, forces, work
O 239.7 78.2 -199.4 250.9 100.0 -192.9 1.364 3.902 0.337 51
N 162.4 157.7 -148.5 163.1 155.9 -132.0 1.195 -3.846 -0.149 3
C 32.4 69.0 -117.1 36.2 76.0 -119.3 1.200 15.549 3.865 52
C 33.8 -24.2 -203.9 36.0 -51.4 -201.9 1.498 -27.592 -4.034 373
C -97.7 -137.1 -188.0 -93.5 -128.5 -189.0 3.348 6.621 2.343 34
Cl -218.3 -20.7 -238.5 -233.3 -33.4 -248.5 -3.040 -0.776 -0.930 32
C 16.2 48.3 21.2 15.3 52.3 28.1 -8.072 0.888 3.870 19
C 91.9 -34.3 102.0 110.7 -18.2 101.5 8.486 0.965 -3.139 88
C 78.8 -35.3 237.1 90.9 -43.5 236.6 3.713 -3.010 1.052 35
C -37.4 14.1 292.4 -24.6 1.5 299.7 0.399 -3.929 10.358 65
C -136.8 74.4 231.3 -119.9 72.3 227.3 4.255 1.415 -11.639 58
C -106.7 102.4 72.7 -99.7 97.8 92.0 23.825 -16.686 14.816 265
H -42.1 138.9 -143.5 -40.8 144.9 -154.5 -1.529 2.048 -0.487 8
H 127.8 -114.9 -161.0 117.2 -116.4 -168.9 -3.623 3.817 -1.950 24
H 43.1 -44.4 -305.3 54.9 -27.3 -306.6 0.927 2.788 -3.046 31
H -113.1 -162.8 -85.2 -115.3 -153.5 -85.5 -0.277 0.165 0.947 1
H -87.9 -225.8 -241.5 -91.2 -219.3 -248.5 0.132 -1.586 -2.581 4
H 204.1 -59.5 51.2 201.1 -53.0 53.1 -5.190 0.301 2.438 11
H 168.3 -79.5 298.1 165.6 -97.9 292.7 -3.593 1.257 -1.509 -3
H -53.8 -16.4 408.4 -40.2 -18.3 404.8 0.933 1.896 -3.980 12
H -206.7 137.5 269.6 -209.7 107.7 275.8 -3.671 1.384 2.124 -9
H -179.2 143.8 60.0 -174.0 152.3 35.3 -22.277 14.431 -8.706 111

Sum of the work: 1265 zJ. Energy above the relaxed shape: 1395 zJ

## ClCCO/C=C\c1ccc(Cl)cc1

23
positions, relaxed positions, forces, work
Cl 121.7 -321.6 407.5 121.7 -321.6 407.5 0.008 0.009 -0.018 0
C 96.7 -224.1 260.7 96.7 -224.1 260.7 -0.199 -0.090 0.044 0
C -16.4 -126.3 284.4 -16.4 -126.3 284.4 -3.351 -1.871 0.519 0
O -37.3 -47.6 168.1 -37.3 -47.6 168.1 -0.074 -0.166 0.097 0
C 47.8 57.6 154.9 47.8 57.6 154.9 0.031 0.064 -0.019 0
C 64.6 126.6 41.3 64.6 126.6 41.3 -0.009 -0.033 0.058 0
C 3.8 104.8 -89.8 3.8 104.8 -89.8 0.010 0.012 0.000 0
C -92.2 6.2 -116.3 -92.2 6.2 -116.3 -0.019 0.013 -0.039 0
C -144.9 -9.5 -243.7 -144.9 -9.5 -243.7 0.017 0.010 -0.005 0
C -102.3 73.7 -346.5 -102.3 73.7 -346.5 -0.034 -0.043 0.015 0
Cl -168.1 53.9 -505.4 -168.1 53.9 -505.4 -0.002 0.001 -0.003 0
C -7.8 172.6 -323.3 -7.8 172.6 -323.3 0.036 0.040 -0.015 0
C 44.2 187.3 -195.5 44.2 187.3 -195.5 0.007 -0.014 -0.014 0
H 189.6 -172.2 239.2 189.6 -172.2 239.2 0.026 0.043 0.001 0
H 73.1 -291.7 179.2 73.1 -291.7 179.2 0.014 -0.001 -0.009 0
H -118.7 -184.6 305.0 -109.4 -179.3 303.2 3.691 2.088 -0.697 23
H 5.7 -62.6 370.3 5.7 -62.6 370.3 -0.135 -0.042 0.045 0
H 101.0 85.8 245.1 101.0 85.8 245.1 0.004 0.005 -0.005 0
H 133.2 209.9 48.8 133.2 209.9 48.8 -0.007 -0.017 0.000 0
H -126.1 -58.2 -36.8 -126.1 -58.2 -36.8 -0.009 -0.024 0.024 0
H -218.9 -85.6 -263.6 -218.9 -85.6 -263.6 0.002 0.011 -0.001 0
H 24.3 236.6 -404.1 24.3 236.6 -404.1 -0.009 -0.009 0.019 0
H 118.0 264.2 -177.3 118.0 264.2 -177.3 0.001 0.010 0.004 0

Sum of the work: 23 zJ. Energy above the relaxed shape: 26 zJ

## CS[C@@H](Cl)Cc1ccc(Cl)cc1

22
positions, relaxed positions, forces, work
C -169.5 -194.4 -341.5 -171.0 -192.3 -338.4 -2.642 3.696 3.509 11
S -15.3 -100.1 -317.0 -22.0 -94.6 -314.2 -1.228 0.128 -0.887 3
C -30.8 -67.8 -145.6 -28.8 -72.6 -136.5 0.381 -0.019 2.422 11
Cl -15.0 -232.5 -56.5 -18.6 -229.2 -48.2 -0.184 1.164 -0.002 2
C 89.0 24.5 -96.7 85.1 19.1 -92.9 -6.292 -0.146 1.745 16
C 66.0 60.7 50.2 73.5 60.4 51.1 5.746 -2.905 0.058 22
C 151.1 -1.0 152.7 149.0 -1.6 150.4 -2.031 -0.322 -5.022 8
C 134.9 37.3 280.1 135.4 34.9 283.9 3.333 -2.691 2.788 9
C 48.8 132.9 319.0 45.0 134.4 318.0 -5.691 5.307 -2.356 16
Cl 24.7 178.1 479.0 26.7 179.9 484.0 0.367 0.029 2.901 8
C -33.4 204.6 228.6 -31.1 198.3 221.0 8.631 -9.389 -7.079 66
C -11.7 163.9 84.1 -16.1 160.7 88.1 -3.732 3.370 5.262 13
H -180.3 -207.7 -445.9 -180.9 -207.6 -445.4 -0.588 -0.141 -1.465 0
H -164.8 -286.8 -288.9 -161.6 -288.4 -288.5 0.356 -1.242 0.344 2
H -263.3 -134.9 -290.6 -258.4 -139.1 -301.5 3.620 -1.988 -2.525 27
H -132.5 -30.9 -110.7 -125.3 -31.0 -108.3 2.069 -0.531 -1.061 6
H 82.9 114.7 -155.2 81.9 107.3 -157.2 0.456 0.419 -0.631 -1
H 175.0 -30.6 -111.2 179.5 -32.2 -111.1 3.154 -1.343 -0.561 8
H 219.5 -82.6 124.4 218.6 -79.8 123.4 -0.639 0.925 0.316 1
H 193.7 -10.0 358.6 193.7 -13.5 360.9 -0.077 0.072 -0.295 0
H -101.5 272.0 247.0 -100.4 276.1 249.4 -5.100 5.527 2.315 11
H -69.9 214.6 7.6 -74.6 210.9 12.0 0.088 0.082 0.223 0

Sum of the work: 241 zJ. Energy above the relaxed shape: 248 zJ